Conformers (computed, gas phase, atoms numbered as in the SMILES, hydrogens last, ±0.4 kJ/mol)

COC(=O)[C@H]1N[C@](C)(C(=O)Nc2ncon2)SCC[C@H]1C

conformer: shape | energy above the lowest (kJ/mol)
1: C1-O2-C3-O4 2°; O2-C3-C5-N6 -172°; N6-C7-C9-O10 -164°; C7-C9-N11-C12 179°; C9-N11-C12-N13 171°; hydrogen bond N11-H···O4 2.06 Å | 0.0
2: C1-O2-C3-O4 -3°; O2-C3-C5-N6 -10°; N6-C7-C9-O10 37°; C7-C9-N11-C12 -174°; C9-N11-C12-N13 -10° | 11.6
3: C1-O2-C3-O4 -2°; O2-C3-C5-N6 132°; N6-C7-C9-O10 42°; C7-C9-N11-C12 -178°; C9-N11-C12-N13 -173° | 12.1
4: C1-O2-C3-O4 1°; O2-C3-C5-N6 178°; N6-C7-C9-O10 20°; C7-C9-N11-C12 -179°; C9-N11-C12-N13 43°; hydrogen bond N6-H···O4 2.12 Å | 12.4
5: C1-O2-C3-O4 -2°; O2-C3-C5-N6 15°; N6-C7-C9-O10 21°; C7-C9-N11-C12 -174°; C9-N11-C12-N13 180° | 13.0

COC(=O)[C@H]1N[C@](C)(C(=O)Nc2ncon2)SCC[C@@H]1C

1: C1-O2-C3-O4 1°; O2-C3-C5-N6 149°; N6-C7-C9-O10 12°; C7-C9-N11-C12 178°; C9-N11-C12-N13 -174°; hydrogen bond N6-H···O4 2.23 Å | 0.0
2: C1-O2-C3-O4 1°; O2-C3-C5-N6 150°; N6-C7-C9-O10 9°; C7-C9-N11-C12 178°; C9-N11-C12-N13 33°; hydrogen bond N6-H···O4 2.22 Å | 6.2
3: C1-O2-C3-O4 0°; O2-C3-C5-N6 178°; N6-C7-C9-O10 12°; C7-C9-N11-C12 -179°; C9-N11-C12-N13 -175° | 14.5
4: C1-O2-C3-O4 -1°; O2-C3-C5-N6 -38°; N6-C7-C9-O10 -165°; C7-C9-N11-C12 178°; C9-N11-C12-N13 -180°; hydrogen bond N11-H···N6 2.08 Å | 15.2
5: C1-O2-C3-O4 1°; O2-C3-C5-N6 38°; N6-C7-C9-O10 -148°; C7-C9-N11-C12 171°; C9-N11-C12-N13 1° | 16.5